Conformers, computed (isolated molecules, atoms numbered as in the SMILES, hydrogens last, from a machine-learned potential, ±0.1 kcal/mol):

C=C[C@H]1[C@H](B(O)O)N[C@@]1(O)N[C@@H](c1nnno1)C(F)F

conformer: shape | energy above the lowest (kcal/mol)
1: C1-C2-C3-C4 141°; C3-C4-B5-O6 84°; C4-B5-O6-H26 -178°; C4-B5-O7-H27 -2°; N8-C9-O10-H29 -34°; hydrogen bond O7-H···N8 2.25 Å | 0.00
2: C1-C2-C3-C4 -17°; C3-C4-B5-O6 -109°; C4-B5-O6-H26 1°; C4-B5-O7-H27 -179°; N8-C9-O10-H29 39°; hydrogen bond O6-H···N8 2.21 Å | 5.39
3: C1-C2-C3-C4 130°; C3-C4-B5-O6 -19°; C4-B5-O6-H26 -177°; C4-B5-O7-H27 177°; N8-C9-O10-H29 -42° | 7.12
4: C1-C2-C3-C4 14°; C3-C4-B5-O6 -82°; C4-B5-O6-H26 180°; C4-B5-O7-H27 -177°; N8-C9-O10-H29 -62° | 8.61
5: C1-C2-C3-C4 16°; C3-C4-B5-O6 -124°; C4-B5-O6-H26 -180°; C4-B5-O7-H27 178°; N8-C9-O10-H29 71° | 8.69

C=C[C@H]1[C@H](Br)[C@H](C)[C@H]2CC[C@@H]2[C@@H]1NC(=O)c1cnc(CN)cn1

1: C1-C2-C3-C4 127°; C11-C12-N13-C14 165°; C12-N13-C14-O15 -7°; N13-C14-C16-C17 177°; N18-C19-C20-N21 53°; C2 on C3 axial; Br5 on C4 axial; C7 on C6 equatorial; C9 on C8 equatorial; C10 on C11 equatorial; N13 on C12 axial | 0.00
2: C1-C2-C3-C4 3°; C11-C12-N13-C14 124°; C12-N13-C14-O15 -1°; N13-C14-C16-C17 -179°; N18-C19-C20-N21 -51°; C2 on C3 axial; Br5 on C4 axial; C7 on C6 equatorial; C9 on C8 equatorial; C10 on C11 equatorial; N13 on C12 axial | 0.26
3: C1-C2-C3-C4 132°; C11-C12-N13-C14 79°; C12-N13-C14-O15 -3°; N13-C14-C16-C17 179°; N18-C19-C20-N21 161° | 4.12
4: C1-C2-C3-C4 136°; C11-C12-N13-C14 -67°; C12-N13-C14-O15 5°; N13-C14-C16-C17 -178°; N18-C19-C20-N21 -164°; hydrogen bond N13-H···N23 2.17 Å | 5.02

C=C[C@H]1[C@H](Br)[C@H](C)[C@@H]2CC[C@H]2[C@H]1NC(=O)c1cnc(CN)cn1

1: C1-C2-C3-C4 134°; C11-C12-N13-C14 -95°; C12-N13-C14-O15 1°; N13-C14-C16-C17 177°; N18-C19-C20-N21 50°; C2 on C3 equatorial; Br5 on C4 equatorial; C7 on C6 axial; C9 on C8 equatorial; C10 on C11 equatorial; N13 on C12 axial | 0.00
2: C1-C2-C3-C4 135°; C11-C12-N13-C14 -88°; C12-N13-C14-O15 2°; N13-C14-C16-C17 -179°; N18-C19-C20-N21 -160°; C2 on C3 equatorial; Br5 on C4 equatorial; C7 on C6 axial; C9 on C8 equatorial; C10 on C11 equatorial; N13 on C12 axial | 0.07
3: C1-C2-C3-C4 133°; C11-C12-N13-C14 -96°; C12-N13-C14-O15 -4°; N13-C14-C16-C17 177°; N18-C19-C20-N21 -165°; C2 on C3 equatorial; Br5 on C4 equatorial; C7 on C6 axial; C9 on C8 equatorial; C10 on C11 equatorial; N13 on C12 axial | 0.13
4: C1-C2-C3-C4 131°; C11-C12-N13-C14 -128°; C12-N13-C14-O15 -2°; N13-C14-C16-C17 178°; N18-C19-C20-N21 159°; C2 on C3 equatorial; Br5 on C4 equatorial; C7 on C6 axial; C9 on C8 equatorial; C10 on C11 equatorial; N13 on C12 axial | 0.26
5: C1-C2-C3-C4 -18°; C11-C12-N13-C14 -140°; C12-N13-C14-O15 7°; N13-C14-C16-C17 -176°; N18-C19-C20-N21 -49°; C2 on C3 equatorial; Br5 on C4 equatorial; C7 on C6 axial; C9 on C8 equatorial; C10 on C11 equatorial; N13 on C12 axial | 0.93

C=C[C@H]1[C@H](Br)[C@H](C)[C@@H]2CC[C@@H]2[C@@H]1NC(=O)c1cnc(CN)cn1

1: C1-C2-C3-C4 114°; C11-C12-N13-C14 140°; C12-N13-C14-O15 -4°; N13-C14-C16-C17 178°; N18-C19-C20-N21 -159° | 0.00
2: C1-C2-C3-C4 114°; C11-C12-N13-C14 74°; C12-N13-C14-O15 -2°; N13-C14-C16-C17 178°; N18-C19-C20-N21 -54° | 0.18
3: C1-C2-C3-C4 109°; C11-C12-N13-C14 91°; C12-N13-C14-O15 -1°; N13-C14-C16-C17 -177°; N18-C19-C20-N21 -52° | 0.96
4: C1-C2-C3-C4 116°; C11-C12-N13-C14 136°; C12-N13-C14-O15 -7°; N13-C14-C16-C17 179°; N18-C19-C20-N21 -162° | 1.25
5: C1-C2-C3-C4 115°; C11-C12-N13-C14 106°; C12-N13-C14-O15 -2°; N13-C14-C16-C17 180°; N18-C19-C20-N21 -53° | 1.40

C=C[C@H]1[C@H](Br)C[C@@H](F)[C@H]2O[C@@]12NN

1: C1-C2-C3-C4 113°; O10-C11-N12-N13 -31°; C11-N12-N13-H24 -90° | 0.00
2: C1-C2-C3-C4 105°; O10-C11-N12-N13 83°; C11-N12-N13-H24 159° | 2.03
3: C1-C2-C3-C4 114°; O10-C11-N12-N13 -148°; C11-N12-N13-H24 -91° | 2.89
4: C1-C2-C3-C4 -106°; O10-C11-N12-N13 75°; C11-N12-N13-H24 86° | 3.09
5: C1-C2-C3-C4 124°; O10-C11-N12-N13 -167°; C11-N12-N13-H24 150° | 4.15

C=C[C@H]1[C@H](Br)CN[C@H](Cl)[C@]1(Br)/C=C/c1ccc(F)s1

1: C1-C2-C3-C4 125°; C8-C10-C12-C13 11°; C12-C13-C14-C15 178°; C2 on C3 equatorial; Br5 on C4 equatorial; Cl9 on C8 axial; Br11 on C10 axial; C12 on C10 equatorial | 0.00
2: C1-C2-C3-C4 102°; C8-C10-C12-C13 -121°; C12-C13-C14-C15 -178°; C2 on C3 equatorial; Br5 on C4 equatorial; Cl9 on C8 axial; Br11 on C10 axial; C12 on C10 equatorial | 0.22
3: C1-C2-C3-C4 -14°; C8-C10-C12-C13 107°; C12-C13-C14-C15 -176°; C2 on C3 equatorial; Br5 on C4 equatorial; Cl9 on C8 axial; Br11 on C10 axial; C12 on C10 equatorial | 1.16
4: C1-C2-C3-C4 -27°; C8-C10-C12-C13 5°; C12-C13-C14-C15 178°; C2 on C3 equatorial; Br5 on C4 equatorial; Cl9 on C8 axial; Br11 on C10 axial; C12 on C10 equatorial | 2.42
5: C1-C2-C3-C4 -14°; C8-C10-C12-C13 105°; C12-C13-C14-C15 23°; C2 on C3 equatorial; Br5 on C4 equatorial; Cl9 on C8 axial; Br11 on C10 axial; C12 on C10 equatorial | 2.64